Conformers of O=C(N[C@@H]1C[C@@H]2CCO[C@H]2N1)c1cccnn1, calculated (isolated molecules, atoms numbered as in the SMILES, hydrogens last, ±0.4 kJ/mol)

conformer: shape | relative energy (kJ/mol)
- 1: O1-C2-N3-C4 1°; C2-N3-C4-C5 61°; O1-C2-C12-C13 -1° | 0.0
- 2: O1-C2-N3-C4 -2°; C2-N3-C4-C5 -171°; O1-C2-C12-C13 0° | 1.8
- 3: O1-C2-N3-C4 1°; C2-N3-C4-C5 -141°; O1-C2-C12-C13 1° | 1.9
- 4: O1-C2-N3-C4 1°; C2-N3-C4-C5 -135°; O1-C2-C12-C13 0° | 2.0
- 5: O1-C2-N3-C4 9°; C2-N3-C4-C5 -147°; O1-C2-C12-C13 1° | 6.1